## Conformers (calculated, isolated molecules, atoms numbered as in the SMILES, hydrogens last, machine-learned potential, ±0.1 kcal/mol)

### CC(=O)Nc1cccc(/C=C/O)c1

| conformer | shape | relative energy (kcal/mol) |
| --- | --- | --- |
| 1 | C1-C2-N4-C5 176°; C2-N4-C5-C6 -174°; C8-C9-C10-C11 171°; C10-C11-O12-H23 -1° | 0.00 |
| 2 | C1-C2-N4-C5 -177°; C2-N4-C5-C6 176°; C8-C9-C10-C11 16°; C10-C11-O12-H23 0° | 0.20 |
| 3 | C1-C2-N4-C5 -177°; C2-N4-C5-C6 -4°; C8-C9-C10-C11 -18°; C10-C11-O12-H23 -1° | 0.57 |
| 4 | C1-C2-N4-C5 176°; C2-N4-C5-C6 3°; C8-C9-C10-C11 157°; C10-C11-O12-H23 -1° | 0.58 |
| 5 | C1-C2-N4-C5 176°; C2-N4-C5-C6 -173°; C8-C9-C10-C11 170°; C10-C11-O12-H23 179° | 0.66 |

### CC(=O)Nc1cccc(/C=C\O)c1

| conformer | shape | relative energy (kcal/mol) |
| --- | --- | --- |
| 1 | C1-C2-N4-C5 173°; C2-N4-C5-C6 -147°; C8-C9-C10-C11 145°; C10-C11-O12-H23 -2° | 0.00 |
| 2 | C1-C2-N4-C5 -177°; C2-N4-C5-C6 -2°; C8-C9-C10-C11 41°; C10-C11-O12-H23 5° | 0.94 |
| 3 | C1-C2-N4-C5 177°; C2-N4-C5-C6 -176°; C8-C9-C10-C11 40°; C10-C11-O12-H23 6° | 1.05 |
| 4 | C1-C2-N4-C5 -177°; C2-N4-C5-C6 -6°; C8-C9-C10-C11 137°; C10-C11-O12-H23 -7° | 1.11 |
| 5 | C1-C2-N4-C5 177°; C2-N4-C5-C6 0°; C8-C9-C10-C11 -180°; C10-C11-O12-H23 179° | 1.53 |